Proton affinities (computed, isolated molecules, 298.15 K, from a machine-learned potential, ±3 kJ/mol):

CC(=O)OC(NC(=O)c1ccccc1)N(C)C:

ion formed,atom,proton affinity (kJ/mol)
CC(=O)OC(NC(=O)c1ccccc1)[NH+](C)C,N,974.3
CC(=O)OC(NC(=[OH+])c1ccccc1)N(C)C,O,957.7

CC(=O)OC(NC(=O)c1ccccc1)OC(C)=O:

ion formed,atom,proton affinity (kJ/mol)
CC(=O)OC(NC(=[OH+])c1ccccc1)OC(C)=O,O,928.3

CC(=O)OC(NC(=O)c1ccccc1)S(C)(=O)=O:

ion formed,atom,proton affinity (kJ/mol)
CC(=O)OC(NC(=[OH+])c1ccccc1)S(C)(=O)=O,O,914.1

CC(=O)OC(O)NC(=O)c1ccccc1:

ion formed,atom,proton affinity (kJ/mol)
CC(=O)OC(O)NC(=[OH+])c1ccccc1,O,915.4

CC(Br)NC(=O)c1ccccc1:

ion formed,atom,proton affinity (kJ/mol)
CC(Br)NC(=[OH+])c1ccccc1,O,889.3

CC(C)(C)C(Br)NC(=O)c1ccccc1:

ion formed,atom,proton affinity (kJ/mol)
CC(C)(C)C(Br)NC(=[OH+])c1ccccc1,O,900.8